**Computed enthalpies of isomers (gas phase, 298.15 K)**

C6H12O2 (±0.8 kJ/mol):

| isomer | enthalpy above the lowest of these (kJ/mol) |
| --- | --- |
| COC[C@H]1CC[C@@H]1O | 1.7 |
| COC[C@H]1CC[C@H]1O | 0.0 |

C13H16ClF2NO2S (±1.3 kJ/mol):

| isomer | enthalpy above the lowest of these (kJ/mol) |
| --- | --- |
| C[C@H]1CN[C@@](Cl)(Oc2ccccc2)S[C@H]1OCC(F)F | 6.1 |
| C[C@H]1CN[C@@](Cl)(Oc2ccccc2)S[C@@H]1OCC(F)F | 6.0 |
| C[C@H]1CN[C@](Cl)(Oc2ccccc2)S[C@@H]1OCC(F)F | 5.1 |
| C[C@H]1CN[C@](Cl)(Oc2ccccc2)S[C@H]1OCC(F)F | 0.0 |

C4H5BrO (±1.2 kJ/mol):

| isomer | enthalpy above the lowest of these (kJ/mol) |
| --- | --- |
| COC=C=CBr | 151.1 |
| OCC=C=CBr | 121.1 |
| C=C[C@H](Br)C=O | 21.2 |
| O=CC/C=C\Br | 16.6 |
| O=C/C=C/CBr | 2.9 |
| C=CC(=O)CBr | 0.0 |

C13H10ClNO (±3 kJ/mol):

| isomer | enthalpy above the lowest of these (kJ/mol) |
| --- | --- |
| Clc1ccc(/N=C/C=C/c2ccco2)cc1 | 65.9 |
| Clc1ccc(-c2cccnc2[C@H]2CO2)cc1 | 52.3 |
| Clc1ccc(-c2ncccc2[C@H]2CO2)cc1 | 49.8 |
| N#C[C@H](Cc1ccc(Cl)cc1)c1ccco1 | 12.3 |
| N#Cc1ccc([C@H](Cl)Cc2ccco2)cc1 | 0.0 |

C5H8O3S (±0.8 kJ/mol):

| isomer | enthalpy above the lowest of these (kJ/mol) |
| --- | --- |
| C=C(/C=C/O)S(C)(=O)=O | 18.2 |
| C=C(/C=C\O)S(C)(=O)=O | 0.0 |

C5H8O4 (±1.7 kJ/mol):

| isomer | enthalpy above the lowest of these (kJ/mol) |
| --- | --- |
| COC(=O)[C@H](C=O)CO | 52.0 |
| CC(=O)O[C@H](C=O)CO | 41.1 |
| O=CC[C@H](CO)C(=O)O | 0.0 |

C20H29NO3 (±1.4 kJ/mol):

| isomer | enthalpy above the lowest of these (kJ/mol) |
| --- | --- |
| CC[C@H]1[C@H]2[C@H](C[C@@H]1OC(=O)c1ccccn1)OCC[C@H]2C(C)(C)C | 21.6 |
| CC[C@H]1[C@@H]2[C@@H](C(C)(C)C)CCO[C@H]2C[C@H]1OC(=O)c1ccccn1 | 10.2 |
| CC[C@H]1[C@@H]2[C@H](C[C@@H]1OC(=O)c1ccccn1)OCC[C@H]2C(C)(C)C | 4.6 |
| CC[C@H]1[C@H]2[C@@H](C[C@H]1OC(=O)c1ccccn1)OCC[C@H]2C(C)(C)C | 0.0 |

C10H16N2O3S2 (±3 kJ/mol):

| isomer | enthalpy above the lowest of these (kJ/mol) |
| --- | --- |
| CC(=O)C#CCN(C)[C@H]1N[C@@H](S)[C@@H]1S(C)(=O)=O | 244.4 |
| CC(=O)N[C@H]1C[C@H]([N+](=O)[O-])S[C@H]2SCCC[C@H]21 | 95.9 |
| O=S(=O)(Nc1ccsn1)[C@H]1CCCCOCC1 | 0.1 |
| N#C[C@H]1CCC[C@H]1NS(=O)(=O)[C@@H]1CCSCO1 | 0.0 |